Bond lengths and angles (computed, isolated molecules, atoms numbered as in the SMILES, hydrogens last)

**CC(=O)NCN(C)[C@H]1CC[C@@H](/N=N/c2ccco2)C[C@]1(F)Cl**

bond	length (Å)
C1-C2	1.507
C2=O3	1.219
C2-N4	1.366
N4-C5	1.439
C5-N6	1.458
N6-C7	1.451
N6-C8	1.467
C8-C9	1.537
C9-C10	1.530
C10-C11	1.527
C11-N12	1.464
N12=N13	1.251
N13-C14	1.385
C14:C15	1.363
C15:C16	1.425
C16:C17	1.359
C17:O18	1.356
C11-C19	1.525
C19-C20	1.509
C20-F21	1.370
C20-Cl22	1.797
C20-C8	1.536
O18:C14	1.359

angle	value (degrees)
C1-C2-O3	122.4
C1-C2-N4	114.8
O3-C2-N4	122.8
C2-N4-C5	122.2
N4-C5-N6	111.0
C5-N6-C7	111.5
C5-N6-C8	111.6
C7-N6-C8	118.7
N6-C8-C9	117.5
N6-C8-C20	109.4
C9-C8-C20	109.5
C8-C9-C10	115.6
C9-C10-C11	112.4
C10-C11-N12	107.7

**CC(=O)NCN(C)c1ccccc1F**

bond	length (Å)
C1-C2	1.508
C2=O3	1.220
C2-N4	1.361
N4-C5	1.443
C5-N6	1.455
N6-C7	1.452
N6-C8	1.391
C8:C9	1.401
C9:C10	1.391
C10:C11	1.387
C11:C12	1.392
C12:C13	1.376
C13-F14	1.357
C13:C8	1.402

angle	value (degrees)
C1-C2-O3	121.8
C1-C2-N4	115.6
O3-C2-N4	122.6
C2-N4-C5	121.4
N4-C5-N6	114.2
C5-N6-C7	114.8
C5-N6-C8	118.3
C7-N6-C8	117.9
N6-C8-C9	123.0
N6-C8-C13	121.1
C9-C8-C13	115.8
C8-C9-C10	121.5
C9-C10-C11	120.8
C10-C11-C12	119.0

**CC(=O)NCN(C)c1nc[nH]n1**

bond	length (Å)
C1-C2	1.509
C2=O3	1.219
C2-N4	1.361
N4-C5	1.447
C5-N6	1.445
N6-C7	1.457
N6-C8	1.373
C8:N9	1.365
N9:C10	1.317
C10:N11	1.337
N11:N12	1.362
N12:C8	1.330

angle	value (degrees)
C1-C2-O3	121.8
C1-C2-N4	115.5
O3-C2-N4	122.7
C2-N4-C5	122.1
N4-C5-N6	114.5
C5-N6-C7	116.3
C5-N6-C8	115.0
C7-N6-C8	116.5
N6-C8-N9	122.6
N6-C8-N12	122.4
N9-C8-N12	114.9
C8-N9-C10	102.6
N9-C10-N11	110.6
C10-N11-N12	110.3

**CC(=O)NCN(C)c1ncoc1S(C)(=O)=O**

bond	length (Å)
C1-C2	1.508
C2=O3	1.221
C2-N4	1.357
N4-C5	1.437
C5-N6	1.452
N6-C7	1.461
N6-C8	1.351
C8:N9	1.393
N9:C10	1.289
C10:O11	1.331
O11:C12	1.393
C12-S13	1.728
S13-C14	1.765
S13=O15	1.437
S13=O16	1.427
C12:C8	1.384

angle	value (degrees)
C1-C2-O3	121.9
C1-C2-N4	115.5
O3-C2-N4	122.6
C2-N4-C5	122.0
N4-C5-N6	114.9
C5-N6-C7	116.8
C5-N6-C8	121.4
C7-N6-C8	118.2
N6-C8-N9	118.9
N6-C8-C12	133.4
N9-C8-C12	107.7
C8-N9-C10	105.0
N9-C10-O11	115.9
C10-O11-C12	104.1